# Calculated electron affinities of radicals (isolated molecules, 298.15 K, machine-learned potential, ±2 kJ/mol)

radical: anion; electron affinity (kJ/mol)
CC[C](N)C(=O)OCO: CC[C-](N)C(=O)OCO; 126.2
CCC([NH])C(=O)OCO: CCC([NH-])C(=O)OCO; 141.3
C=CC(=O)O[CH]C=O: C=CC(=O)O[CH-]C=O; 198.8
CC(C)CC([O])CCO: CC(C)CC([O-])CCO; 253.0
CC(C)CC(O)CC[O]: CC(C)CC(O)CC[O-]; 256.1
NCC1(C([O])=O)CCC1: NCC1(C(=O)[O-])CCC1; 345.1
CC(=O)C(=O)[CH]C(=O)O: CC(=O)C(=O)[CH-]C(=O)O; 353.7
CC(=O)C(=O)CC([O])=O: CC(=O)C(=O)CC(=O)[O-]; 400.4